# Calculated tautomers (isolated molecules, 298.15 K, ±0.018 eV)

tautomer A: tautomer B | ΔH (A to B) (eV) | ΔG (A to B) (eV)
C#CCC(N)=C(O)OC: C#CCC(N)C(=O)OC | -1.003 | -1.002
C#CC=C(N)C(O)OC: C#CCC(N)C(=O)OC | -0.709 | -0.720
C#CCC(=N)C(O)OC: C#CCC(N)C(=O)OC | -0.789 | -0.799
CCOC(O)=NCO: CCOC(=O)NCO | -0.841 | -0.857
NC(O)=Cc1cccs1: N=C(O)Cc1cccs1 | -0.322 | -0.326
NC(=O)Cc1cccs1: N=C(O)Cc1cccs1 | 0.491 | 0.507
O=C1COC=C1C1CC1: Oc1cocc1C1CC1 | 0.254 | 0.246